## Bond strengths of N#Cc1cc(O)on1 (calculated, gas phase, 298.15 K, from a machine-learned potential, ±1.9 kJ/mol)

bond	radicals formed	bond dissociation enthalpy (kJ/mol)
O-H	N#Cc1cc([O])on1 + [H]	338
C-O	N#Cc1c[c]on1 + [OH]	501
C-H	N#Cc1[c]c(O)on1 + [H]	520
C-C	[C]#N + Oc1c[c]no1	552